Computed forces (±0.9 kJ/mol/Å), one bond to hydrogen stretched or pressed. Atoms in the order of the SMILES, hydrogens last

molecule	bond	relaxed length (Å)	length (Å)	force on H, away from its neighbour (kJ/mol/Å)	energy above the relaxed shape (kJ/mol)
CC(C)(C)[C@@H]1OCOO1	C7–H21	1.088	1.414	-432.4	96.0
NC1C=CCC=C1	N1–H8	1.013	1.216	-451.4	56.7
CC(C)CC[C@@H](C)Cl	C4–H16	1.091	1.003	353.4	14.1
CN(C)[C@@H]1CC[C@H](N(C)C)C1=O	C3–H17	1.101	1.211	-233.6	14.4